Reaction enthalpies from bond strengths, calculated (gas phase, 298.15 K, bond dissociation enthalpies in kJ/mol, ±3 kJ/mol)

Cc1cc(Cc2ccccc2)nc(N(C)C)c1 + S (hydrogen sulfide) → SCc1ccccc1 + Cc1ccnc(N(C)C)c1: ΔH 37.4 kJ/mol
  broken: C-C in Cc1cc(Cc2ccccc2)nc(N(C)C)c1 363.9, S-H in S (hydrogen sulfide) 380.5
  formed: C-S in SCc1ccccc1 260.7, C-H in Cc1ccnc(N(C)C)c1 446.3